## Calculated enthalpies of isomers (isolated molecules, 298.15 K, ±0.016 eV)

### C5H9P

isomer: enthalpy above the lowest of these (eV)
CP(C)C1C=C1: 1.205
CP(C)C1=CC1: 0.997
C#CCP(C)C: 0.224
C=C=CP(C)C: 0.168
CC#CP(C)C: 0.000

### C6H6O4

C#CCC(=O)OC(=O)CO: 0.489
C#CCC(=O)OCC(=O)O: 0.000